Conformers (calculated, isolated molecules, atoms numbered as in the SMILES, hydrogens last, machine-learned potential, ±0.4 kJ/mol)

C=CC[C@H](O)[C@H](O)CCl

conformer: shape, ΔE (kJ/mol)
- 1: C1-C2-C3-C4 -124°; C2-C3-C4-O5 -179°; C3-C4-O5-H16 -175°; C3-C4-C6-O7 178°; C4-C6-O7-H18 -171°; hydrogen bond O5-H···O7 2.22 Å, 0.00
- 2: C1-C2-C3-C4 -101°; C2-C3-C4-O5 62°; C3-C4-O5-H16 -42°; C3-C4-C6-O7 -51°; C4-C6-O7-H18 -171°, 0.38
- 3: C1-C2-C3-C4 -121°; C2-C3-C4-O5 -68°; C3-C4-O5-H16 -177°; C3-C4-C6-O7 179°; C4-C6-O7-H18 -171°, 1.74
- 4: C1-C2-C3-C4 -13°; C2-C3-C4-O5 -65°; C3-C4-O5-H16 45°; C3-C4-C6-O7 -60°; C4-C6-O7-H18 -78°, 4.70
- 5: C1-C2-C3-C4 121°; C2-C3-C4-O5 60°; C3-C4-O5-H16 57°; C3-C4-C6-O7 -60°; C4-C6-O7-H18 -175°, 7.32

C=CC[C@H](O)[C@@H](O)CCl

- 1: C1-C2-C3-C4 -116°; C2-C3-C4-O5 -171°; C3-C4-O5-H16 -73°; C3-C4-C6-O7 66°; C4-C6-O7-H18 170°, 0.00
- 2: C1-C2-C3-C4 124°; C2-C3-C4-O5 67°; C3-C4-O5-H16 -170°; C3-C4-C6-O7 178°; C4-C6-O7-H18 -179°; hydrogen bond O5-H···O7 2.19 Å, 0.87
- 3: C1-C2-C3-C4 126°; C2-C3-C4-O5 67°; C3-C4-O5-H16 -167°; C3-C4-C6-O7 177°; C4-C6-O7-H18 76°; hydrogen bond O5-H···O7 2.24 Å, 1.49
- 4: C1-C2-C3-C4 107°; C2-C3-C4-O5 -66°; C3-C4-O5-H16 47°; C3-C4-C6-O7 -62°; C4-C6-O7-H18 179°, 2.95
- 5: C1-C2-C3-C4 -123°; C2-C3-C4-O5 -60°; C3-C4-O5-H16 -169°; C3-C4-C6-O7 173°; C4-C6-O7-H18 180°; hydrogen bond O5-H···O7 2.14 Å, 3.85